## Computed reaction thermochemistry (gas phase, 298.15 K, machine-learned potential, ±0.9 kcal/mol)

reaction: heat of reaction (kcal/mol); Gibbs energy of reaction (kcal/mol)
- C=CC=CC=Cc1ccc([N+](=O)[O-])cc1 + O[N+](=O)[O-] → C=CC=CC=Cc1ccc([N+](=O)[O-])cc1[N+](=O)[O-] + O: -23.8; -22.1
- C=CC=CC=Cc1ccc([N+](=O)[O-])cc1 + 3 [H][H] → C=CC=CC=Cc1ccc(N)cc1 + 2 O: -109.2; -106.1
- C=CC=CC=Cc1ccc([N+](=O)[O-])cc1 + ClCl → C=CC=CC=Cc1ccc([N+](=O)[O-])c(Cl)c1 + Cl: -22.1; -21.5
- C=CC=CC=Cc1ccc([N+](=O)[O-])cc1 + C=CC=C → O=[N+]([O-])c1ccc(C=CC=CC2CC=CCC2)cc1: -35.2; -20.0